Computed positions (Å) and forces (eV/Å, ±0.009), a distorted molecule. Atoms in the order of the SMILES, hydrogens last

CC[C@@H]1C[C@@H]1/C=C/Cl

Energy above the relaxed shape: 5.612 eV

{"atoms": ["C", "C", "C", "C", "C", "C", "C", "Cl", "H", "H", "H", "H", "H", "H", "H", "H", "H", "H", "H"],
 "positions": [[0.93, -0.612, 1.891], [0.041, 0.487, 1.628], [0.301, 1.306, 0.182], [-1.01, 1.684, -0.75], [0.134, 0.598, -1.124], [-0.67, -0.679, -1.182], [-0.13, -1.814, -2.084], [-1.0, -3.303, -2.348], [1.092, -1.346, 1.114], [1.923, -0.13, 2.12], [0.611, -1.189, 2.885], [-0.946, -0.029, 1.399], [-0.219, 1.262, 2.419], [1.293, 1.687, 0.458], [-1.873, 1.636, -0.453], [-0.706, 2.734, -1.052], [0.755, 0.749, -1.852], [-1.196, -1.109, -0.606], [0.7, -1.618, -2.878]],
 "forces": [[2.854, -0.987, 3.713], [-4.964, 1.655, -3.536], [-1.217, -2.875, 2.85], [14.662, 3.916, -2.544], [-7.405, -1.413, 5.164], [11.409, -0.303, -11.453], [-0.604, 4.633, 0.899], [0.358, 0.618, 0.347], [-0.346, 0.099, -0.319], [-0.395, -0.971, -0.062], [0.694, 1.14, -2.074], [0.491, 0.861, 0.514], [0.922, -1.14, -0.811], [-0.589, 1.483, -1.279], [-8.917, -1.744, 3.274], [-0.856, -1.348, -0.351], [3.245, 1.062, -4.204], [-7.702, -4.256, 8.283], [-1.638, -0.43, 1.589]]}